Computed reaction thermochemistry (isolated molecules, 298.15 K, ±0.8 kcal/mol)

reaction: ΔH (kcal/mol) | Gibbs energy of reaction (kcal/mol)
COC(CBr)C(=O)NCCl + Cl = COC(CCl)C(=O)NCCl + Br: 2.4 | 2.3
COC(CBr)C(=O)NCCl + O = COC(CBr)C(=O)O + NCCl: 5.8 | 4.3
COC(CC(=O)O)C(=O)NCC=O + OO = COC(CC(=O)O)C(=O)NCC(=O)O + O: -87.7 | -86.0
COC(CC(=O)O)C(=O)NCC=O + C = CCC(=O)O + COCC(=O)NCC=O: 5.9 | 2.7
COC(CC1CC1)C(=O)NCC(C)=O + C = CC(=O)CNC(C)=O + COCCC1CC1: 5.3 | 1.3
COC(CC1CC1)C(=O)NCC(C)=O + O = CC(=O)CN + COC(CC1CC1)C(=O)O: 9.1 | 6.7
COC(CSC)C(=O)NCC(C)=O + [H][H] = COC(CSC)C(=O)NCC(C)O: -14.6 | -4.3
COC(CSC)C(=O)NCC(C)=O + CN = CN=C(C)CNC(=O)C(CSC)OC + O: 0.6 | 2.8
COCC(C#N)C(=O)NCC(F)(F)F + O = COCC(C(N)=O)C(=O)NCC(F)(F)F: -22.3 | -10.1
COCC(C#N)C(=O)NCC(F)(F)F + ClCl = COCC(Cl)(C#N)C(=O)NCC(F)(F)F + Cl: -21.3 | -20.6
COCC(C(=O)NCC(=O)OC)[N+](=O)[O-] + C = CCOC + COC(=O)CNC(=O)C[N+](=O)[O-]: 5.2 | 3.0
COCC(C(=O)NCC(=O)OC)[N+](=O)[O-] + 3 [H][H] = COCC(N)C(=O)NCC(=O)OC + 2 O: -108.9 | -105.4